## Proton affinities of OCC=Cc1cccc(Cc2ccccc2)c1, calculated (gas phase, 298.15 K, ±0.6 kcal/mol)

ion formed: atom, proton affinity (kcal/mol)
[OH2+]CC=Cc1cccc(Cc2ccccc2)c1: O, 203.7